Computed bonds broken and formed (isolated molecules, 298.15 K, bond dissociation enthalpies in kJ/mol, from a machine-learned potential, ±2 kJ/mol)

CCn1cccc1 + chloromethane, CCl → methane, C + CCn1cccc1Cl
Broken: H-C in CCn1cccc1 500.3, C-Cl in chloromethane, CCl 349.7
Formed: H-C in methane, C 438.0, C-Cl in CCn1cccc1Cl 428.2
ΔH = 850.0 - 866.2 = -16.2 kJ/mol